# Computed isomers (gas phase, 298.15 K)

## C15H14F2N4O2 (±0.014 eV)

| isomer | ΔH relative to the lowest isomer listed (eV) |
| --- | --- |
| CC/C(=N\O)c1ncnc2cc(C(F)(F)C#N)cc(CCO)c12 | 0.000 |
| CC/C(=N/O)c1ncnc2cc(C(F)(F)C#N)cc(CCO)c12 | 0.040 |

## C10H16OS (±0.01 eV)

| isomer | ΔH relative to the lowest isomer listed (eV) |
| --- | --- |
| C=C[C@@H](S/C=C/C=O)C(C)(C)C | 0.000 |
| C=C[C@@H](S/C=C\C=O)C(C)(C)C | 0.079 |

## C5H5NO2S2 (±0.02 eV)

| isomer | ΔH relative to the lowest isomer listed (eV) |
| --- | --- |
| CSc1csc(C(=O)O)n1 | 0.000 |
| CC(=O)Oc1csc(S)n1 | 0.313 |
| CSc1cc([N+](=O)[O-])cs1 | 3.353 |
| CSc1ccc([N+](=O)[O-])s1 | 3.457 |